Calculated tautomeric equilibria (gas phase, 298.15 K, from a machine-learned potential, ±0.5 kcal/mol)

tautomer A: tautomer B, ΔH (A to B) (kcal/mol), ΔG (A to B) (kcal/mol), B at equilibrium (%)
CSc1cnc(C(C)C)nc1: CSC1=CNC(=C(C)C)N=C1, 21.3, 20.2, <1
CSc1cnc(C(N)=O)nc1: CSc1cnc(C(=N)O)nc1, 10.9, 11.6, <1